Bonds broken and formed (calculated, isolated molecules, 298.15 K, bond dissociation enthalpies in kcal/mol, machine-learned potential, ±0.5 kcal/mol)

FC1Cc2[nH]cnc21 + hydrogen ([H][H]) → hydrogen fluoride (F) + c1nc2c([nH]1)CC2; broken F-C in FC1Cc2[nH]cnc21 109.6, H-H in hydrogen ([H][H]) 104.1; formed F-H in hydrogen fluoride (F) 136.3, C-H in c1nc2c([nH]1)CC2 95.5; ΔH 213.7 - 231.8 = -18.1 kcal/mol

C=CCN=C + hydrogen fluoride (F) → C=CCF + C=N; broken C-N in C=CCN=C 58.2, F-H in hydrogen fluoride (F) 136.3; formed C-F in C=CCF 97.3, N-H in C=N 87.8; ΔH 194.5 - 185.1 = 9.4 kcal/mol

C#CCNCC(C)(C)C + hydrogen sulfide (S) → C#CCNS + neopentane (CC(C)(C)C); broken N-C in C#CCNCC(C)(C)C 84.7, S-H in hydrogen sulfide (S) 90.9; formed N-S in C#CCNS 65.7, C-H in neopentane (CC(C)(C)C) 102.5; ΔH 175.6 - 168.2 = 7.4 kcal/mol